Enthalpies of homolysis (calculated, isolated molecules, 298.15 K, some bonds left out, ±0.5 kcal/mol)

**C=C(C)C(=O)C1CC1**

bond: radicals formed | enthalpy of homolysis (kcal/mol)
C-H: [CH]=C(C)C(=O)C1CC1 + hydrogen atom, [H] | 110.2
C-H: C=C(C)C(=O)C1[CH]C1 + hydrogen atom, [H] | 109.2
C-H: C=C(C)C(=O)[C]1CC1 + hydrogen atom, [H] | 104.9
C-C: C=[C]C(=O)C1CC1 + methyl radical, [CH3] | 99.6
C-C: C=C(C)[C]=O + [CH]1CC1 | 94.8
C-C: C=[C]C + O=[C]C1CC1 | 93.7
C-H: [CH2]C(=C)C(=O)C1CC1 + hydrogen atom, [H] | 89.7

**CC(=O)C(=O)C(=O)O**

C-O: CC(=O)C(=O)[C]=O + hydroxyl radical, [OH] | 96.9
C-H: [CH2]C(=O)C(=O)C(=O)O + hydrogen atom, [H] | 95.3
C-C: methyl radical, [CH3] + O=[C]C(=O)C(=O)O | 76.0
C-C: CC(=O)[C]=O + O=[C]O | 74.4
C-C: acetyl radical, C[C]=O + O=[C]C(=O)O | 70.9

**COC1CCCC1S**

C-H: COC1[CH]CCC1S + hydrogen atom, [H] | 97.5
C-H: COC1C[CH]CC1S + hydrogen atom, [H] | 96.5
C-H: COC1CC[CH]C1S + hydrogen atom, [H] | 95.9
C-H: [CH2]OC1CCCC1S + hydrogen atom, [H] | 95.6
C-H: CO[C]1CCCC1S + hydrogen atom, [H] | 92.4
C-H: COC1CCC[C]1S + hydrogen atom, [H] | 90.9
S-H: COC1CCCC1[S] + hydrogen atom, [H] | 87.3
C-O: methoxy radical, C[O] + SC1[CH]CCC1 | 84.0
C-O: methyl radical, [CH3] + [O]C1CCCC1S | 82.9
C-S: COC1[CH]CCC1 + sulfanyl radical, [SH] | 73.3